# Computed geometry (isolated molecules, Å, at the energy minimum)

25
C9H13NO2
C -0.03 -1.43 0.43
O 0.62 1.72 -2.44
H -2.07 -1.76 -0.24
N -0.64 4.03 1.46
C 0.03 1.02 -0.27
H 0.96 4.01 -1.26
H -0.87 -2.71 -1.11
C -0.43 -0.92 1.80
H 0.35 -0.28 2.24
H -1.36 -0.36 1.77
C -1.14 -2.32 -0.14
H -0.29 1.34 0.71
H -0.57 -1.77 2.47
H -0.73 3.84 -1.68
C -0.34 3.80 0.37
O 0.59 -0.72 -1.75
C 0.26 2.00 -1.29
C 0.04 3.48 -1.00
C 1.27 -2.25 0.54
H 0.70 0.10 -2.30
H -1.32 -3.15 0.54
H 2.08 -1.64 0.94
H 1.11 -3.09 1.21
C 0.20 -0.31 -0.55
H 1.57 -2.63 -0.43
SMILES: CC(C)(C)/C(O)=C/C(=O)CC#N

25
C9H13NO2
H 0.61 3.84 -0.94
C -0.14 -2.62 1.06
C -0.84 0.93 -0.23
C 0.24 1.74 -0.75
N -2.54 3.98 -0.69
O -1.98 -0.86 0.69
H 1.77 -2.32 -0.78
H 0.72 -3.27 1.17
H -0.58 -2.47 2.05
H 0.93 -0.49 2.37
C -1.47 3.63 -0.96
H -1.81 1.41 -0.25
H 1.79 0.24 1.00
H -0.04 3.09 -2.38
C 0.34 -1.30 0.45
H -0.88 -3.11 0.43
H -2.69 -0.22 0.57
H 1.37 -0.71 -1.38
C 0.96 -1.61 -0.92
C -0.14 3.14 -1.30
H 0.22 -2.05 -1.58
H 2.19 -1.39 1.53
O 1.42 1.45 -0.84
C 1.38 -0.68 1.40
C -0.82 -0.34 0.27
SMILES: CC(C)(C)/C(O)=C\C(=O)CC#N

27
C9H14F2O2
C -1.14 2.15 -0.52
C -1.35 1.20 0.66
C 1.49 -1.27 -0.19
H -1.87 2.95 -0.46
H -2.95 -0.04 1.44
H -0.14 2.59 -0.50
C 2.59 -2.83 -1.78
O -0.54 -0.79 1.65
C 2.59 -1.43 -1.22
H 3.55 -1.27 -0.72
H 0.15 -1.50 1.54
C -2.77 0.62 0.60
H 2.61 -3.60 -1.02
H -2.92 0.06 -0.32
C -0.37 0.05 0.65
C -1.16 1.97 1.97
H -0.16 2.39 2.04
F 3.65 -2.99 -2.60
H -1.27 1.63 -1.47
C 0.62 -0.14 -0.28
H -1.88 2.79 2.02
H 2.49 -0.72 -2.04
H 0.74 0.56 -1.09
H -3.49 1.44 0.64
F 1.47 -3.01 -2.53
O 1.41 -2.12 0.71
H -1.32 1.32 2.83
SMILES: CC(C)(C)/C(O)=C/C(=O)CC(F)F

26
C9H14O3
H 0.08 1.84 -2.12
H 1.78 2.01 -1.64
C -1.44 -3.96 -0.74
H -0.73 -3.84 1.24
C -1.13 -3.15 0.50
H 2.42 2.02 0.81
H -1.34 -0.44 0.54
H 1.85 -1.17 -0.35
C 0.75 2.25 -1.36
H -1.73 1.68 -0.33
H 0.64 3.33 -1.35
C 1.39 2.26 1.06
O 1.08 -2.58 -0.12
C 0.61 0.19 -0.02
C -0.04 -2.14 0.20
H -1.28 1.70 1.38
H -1.10 3.15 0.40
C -1.01 2.06 0.39
H -2.04 -2.69 0.87
O 1.84 -0.17 -0.36
C -0.35 -0.74 0.26
H 1.28 3.35 1.08
H 1.17 1.88 2.06
O -2.56 -4.17 -1.13
C 0.42 1.68 0.02
H -0.56 -4.34 -1.28
SMILES: CC(C)(C)/C(O)=C/C(=O)CC=O